Computed bond lengths and angles of CC#C/C=C\[N+](=O)[O-] (gas phase, atoms numbered as in the SMILES, hydrogens last)

bond	length (Å)
C1-C2	1.456
C2#C3	1.208
C3-C4	1.414
C4=C5	1.338
C5-N6	1.447
N6=O7	1.228
N6-O8	1.221

angle	value (degrees)
C1-C2-C3	177.2
C2-C3-C4	174.9
C3-C4-C5	128.7
C4-C5-N6	124.3
C5-N6-O7	115.4
C5-N6-O8	119.4
O7-N6-O8	125.3